**Calculated bond dissociation enthalpies (gas phase, 298.15 K, ±0.5 kcal/mol)**

**COC1CCC(Br)CC1**

bond,radicals formed,bond dissociation enthalpy (kcal/mol)
C-H,COC1[CH]CC(Br)CC1 + hydrogen atom ([H]),100.0
C-H,COC1CC[C](Br)CC1 + hydrogen atom ([H]),97.8
C-H,COC1C[CH]C(Br)CC1 + hydrogen atom ([H]),96.5
C-H,CO[C]1CCC(Br)CC1 + hydrogen atom ([H]),95.6
C-H,[CH2]OC1CCC(Br)CC1 + hydrogen atom ([H]),95.2
C-O,methoxy radical (C[O]) + BrC1CC[CH]CC1,87.0
C-O,methyl radical ([CH3]) + [O]C1CCC(Br)CC1,83.9
C-Br,COC1CC[CH]CC1 + bromine atom ([Br]),72.7

**CN=C(C)C(C)=O**

bond,radicals formed,bond dissociation enthalpy (kcal/mol)
C-H,[CH2]C(=O)C(C)=NC + hydrogen atom ([H]),95.7
C-H,[CH2]C(=NC)C(C)=O + hydrogen atom ([H]),91.6
C-C,CN=[C]C(C)=O + methyl radical ([CH3]),88.7
C-C,CN=C(C)[C]=O + methyl radical ([CH3]),85.6
C-H,[CH2]N=C(C)C(C)=O + hydrogen atom ([H]),84.1
C-C,C[C]=NC + acetyl radical (C[C]=O),80.7
C-N,methyl radical ([CH3]) + CC(=[N])C(C)=O,73.0

**C=C(C)c1ccc(C#CC)cc1**

bond,radicals formed,bond dissociation enthalpy (kcal/mol)
C-C,C=C(C)c1cc[c]cc1 + [C]#CC,140.0
C-C,[C]#Cc1ccc(C(=C)C)cc1 + methyl radical ([CH3]),122.5
C-H,C=C(C)c1c[c]c(C#CC)cc1 + hydrogen atom ([H]),113.6
C-C,C=[C]C + CC#Cc1cc[c]cc1,113.0
C-H,C=C(C)c1[c]cc(C#CC)cc1 + hydrogen atom ([H]),111.7
C-H,[CH]=C(C)c1ccc(C#CC)cc1 + hydrogen atom ([H]),111.5
C-C,C=[C]c1ccc(C#CC)cc1 + methyl radical ([CH3]),92.2
C-H,[CH2]C(=C)c1ccc(C#CC)cc1 + hydrogen atom ([H]),88.2
C-H,[CH2]C#Cc1ccc(C(=C)C)cc1 + hydrogen atom ([H]),88.0

**CC(C)(C)CC(O)CO**

bond,radicals formed,bond dissociation enthalpy (kcal/mol)
O-H,CC(C)(C)CC([O])CO + hydrogen atom ([H]),106.4
O-H,CC(C)(C)CC(O)C[O] + hydrogen atom ([H]),105.1
C-H,[CH2]C(C)(C)CC(O)CO + hydrogen atom ([H]),101.9
C-H,CC(C)(C)[CH]C(O)CO + hydrogen atom ([H]),99.4
C-O,[CH2]C(O)CC(C)(C)C + hydroxyl radical ([OH]),96.5
C-O,CC(C)(C)C[CH]CO + hydroxyl radical ([OH]),95.7
C-H,CC(C)(C)CC(O)[CH]O + hydrogen atom ([H]),94.6
C-H,CC(C)(C)C[C](O)CO + hydrogen atom ([H]),92.2
C-C,methyl radical ([CH3]) + C[C](C)CC(O)CO,85.8
C-C,tert-butyl radical (C[C](C)C) + [CH2]C(O)CO,85.3
C-C,[CH2]C(C)(C)C + O[CH]CO,84.9
C-C,CC(C)(C)C[CH]O + [CH2]O,84.0